**Calculated bond strengths (isolated molecules, 298.15 K, ±1.8 kJ/mol)**

CN=Cc1ccco1:

| bond | radicals formed | bond dissociation enthalpy (kJ/mol) |
| --- | --- | --- |
| C-N | methyl radical ([CH3]) + [N]=Cc1ccco1 | 321.2 |
| C-C | [CH]=NC + [c]1ccco1 | 474.7 |
| C-H | [CH2]N=Cc1ccco1 + hydrogen atom ([H]) | 344.5 |
| C-H | CN=[C]c1ccco1 + hydrogen atom ([H]) | 411.3 |
| C-H | CN=Cc1[c]cco1 + hydrogen atom ([H]) | 505.5 |
| C-H | CN=Cc1c[c]co1 + hydrogen atom ([H]) | 501.6 |
| C-H | CN=Cc1cc[c]o1 + hydrogen atom ([H]) | 501.4 |

CCC(C)(C)C:

| bond | radicals formed | bond dissociation enthalpy (kJ/mol) |
| --- | --- | --- |
| C-C | methyl radical ([CH3]) + [CH2]C(C)(C)C | 373.2 |
| C-C | ethyl radical ([CH2]C) + tert-butyl radical (C[C](C)C) | 357.0 |
| C-C | CC[C](C)C + methyl radical ([CH3]) | 364.0 |
| C-H | [CH2]CC(C)(C)C + hydrogen atom ([H]) | 421.5 |
| C-H | C[CH]C(C)(C)C + hydrogen atom ([H]) | 414.8 |
| C-H | [CH2]C(C)(C)CC + hydrogen atom ([H]) | 428.9 |

ethylene glycol (OCCO):

| bond | radicals formed | bond dissociation enthalpy (kJ/mol) |
| --- | --- | --- |
| C-O | hydroxyl radical ([OH]) + [CH2]CO | 400.5 |
| C-C | [CH2]O + [CH2]O | 355.6 |
| O-H | [O]CCO + hydrogen atom ([H]) | 441.6 |
| C-H | O[CH]CO + hydrogen atom ([H]) | 394.7 |